## Geometry, calculated (isolated molecules, Å, at the energy minimum)

23
C8H12N2O
H 0.609 -0.517 1.987
N 0.705 0.366 1.502
H -0.667 -2.797 -0.266
H -1.833 0.568 0.842
O 2.916 2.013 0.598
H -2.294 0.741 -0.870
H -2.813 -1.707 -0.971
N 2.786 -1.453 -0.603
H 1.570 0.789 1.817
C 1.931 -0.732 -0.308
H -0.740 -1.906 1.265
C 0.922 1.487 -0.643
C -0.972 -1.864 0.201
H -3.143 -1.559 0.765
H 2.264 3.228 -0.858
C 2.130 2.303 -0.271
H 0.037 2.087 -0.411
H 0.934 1.348 -1.727
C -2.416 -1.361 -0.019
C -0.481 -0.550 -0.446
C 0.786 0.140 0.066
H -0.375 -0.700 -1.522
C -1.857 0.076 -0.129

Structure: N#C[C@@](N)(CC=O)C1CCC1